## Tautomers (calculated, isolated molecules, 298.15 K, ±0.016 eV)

tautomer A: tautomer B | ΔH (A to B) (eV) | ΔG (A to B) (eV)
- NC(O)=CC(N)CF: NC(=O)CC(N)CF | -0.789 | -0.814
- N=C(O)CC(N)CF: NC(=O)CC(N)CF | -0.577 | -0.579
- CSCC#CC=C(O)O: CSCC#CCC(=O)O | -0.706 | -0.705
- NCC1CC1=CO: NCC1CC1C=O | -0.859 | -0.863